**Enthalpies of isomers, calculated (isolated molecules, 298.15 K, ±1.4 kJ/mol)**

**C5H10N2O2**

isomer: enthalpy above the lowest of these (kJ/mol)
- CN(CC1CC1)[N+](=O)[O-]: 480
- C=CCCN(C)[N+](=O)[O-]: 456
- C=C(C)CN(C)[N+](=O)[O-]: 442
- O=[N+]([O-])CNCC1CC1: 426
- NCN(C=O)C[C@@H]1CO1: 193
- CC(=O)NCNCC=O: 79
- C=CCNC(=O)NCO: 78
- CC(=O)CNCC(N)=O: 45
- CCNC(=O)NCC=O: 42
- CNC(=O)NCC(C)=O: 18
- CC(=O)NCN(C)C=O: 16
- CCN(C=O)CC(N)=O: 0

**C16H23N5O**

- C[C@@H]1CCC[C@@H]2[C@H](C#N)[C@H](OCc3cc(CN)nnn3)C[C@H]21: 34
- C[C@@H]1CCC[C@H]2[C@@H](C#N)[C@@H](OCc3cc(CN)nnn3)C[C@H]21: 20
- C[C@@H]1CCC[C@@H]2[C@@H](C#N)[C@@H](OCc3cc(CN)nnn3)C[C@H]21: 2
- C[C@@H]1CCC[C@@H]2[C@@H](C#N)[C@H](OCc3cc(CN)nnn3)C[C@H]21: 0

**C5H11F**

- CC(C)CCF: 16
- CC(C)(C)CF: 0

**C9H12O4**

- COC(=O)[C@@H](O)/C=C\C(=O)C1CC1: 11
- COC(=O)[C@@H](O)/C=C/C(=O)C1CC1: 0

**C4H3N5**

- c1cc2[nH]nnc2nn1: 109
- N#Cc1nnncc1N: 102
- c1nc2cnnnc2[nH]1: 56
- c1ncc2[nH]nnc2n1: 16
- N#Cc1cnnc(N)n1: 13
- c1ncc2n[nH]nc2n1: 13
- c1ncc2nn[nH]c2n1: 0

**C16H22N6OSi**

- C[Si](C)(C/C=N/O)[C@@H]1CCc2ccc(/C=N\c3nnn[nH]3)cc2C1: 30
- C[Si](C)(C/C=N\O)[C@@H]1CCc2ccc(/C=N\c3nnn[nH]3)cc2C1: 14
- C[Si](C)(C/C=N/O)[C@@H]1CCc2ccc(/C=N/c3nnn[nH]3)cc2C1: 1
- C[Si](C)(C/C=N\O)[C@@H]1CCc2ccc(/C=N/c3nnn[nH]3)cc2C1: 0

**C12H10O**

- C(=C/c1ccco1)/c1ccccc1: 17
- C(=C\c1ccco1)/c1ccccc1: 0

**C14H20N3O6P**

- C[C@@H](O)Cc1cc(C(=O)OC[P@@](C)CC(=O)O)c(N)nc1C(N)=O: 1
- C[C@@H](O)Cc1cc(C(=O)OC[P@](C)CC(=O)O)c(N)nc1C(N)=O: 0